## Proton affinities, calculated (isolated molecules, 298.15 K, ±0.02 eV)

### CNC1(C(C)=O)CCCCC1OC(F)(F)F

| ion formed | atom | proton affinity (eV) |
| --- | --- | --- |
| C[NH2+]C1(C(C)=O)CCCCC1OC(F)(F)F | N | 9.833 |

### CNC1(C(CCc2nnco2)C(=O)O)CCCC1B(O)O

| ion formed | atom | proton affinity (eV) |
| --- | --- | --- |
| C[NH2+]C1(C(CCc2nnco2)C(=O)O)CCCC1B(O)O | N | 10.079 |
| CNC1(C(CCc2n[nH+]co2)C(=O)O)CCCC1B(O)O | N | 9.292 |
| CNC1(C(CCc2[nH+]nco2)C(=O)O)CCCC1B(O)O | N | 9.046 |

### CNC1(C)CCC([N+](=O)[O-])CC1C=O

| ion formed | atom | proton affinity (eV) |
| --- | --- | --- |
| C[NH2+]C1(C)CCC([N+](=O)[O-])CC1C=O | N | 9.936 |

### CNC1(C)CCCO1

| ion formed | atom | proton affinity (eV) |
| --- | --- | --- |
| C[NH2+]C1(C)CCCO1 | N | 9.871 |

### CNC1(C)ONCC1Br

| ion formed | atom | proton affinity (eV) |
| --- | --- | --- |
| C[NH2+]C1(C)ONCC1Br | N | 9.805 |
| CNC1(C)O[NH2+]CC1Br | N | 9.496 |

### CNC1(C=Cc2ccccc2[N+](=O)[O-])OCCC1NCO

| ion formed | atom | proton affinity (eV) |
| --- | --- | --- |
| C[NH2+]C1(C=Cc2ccccc2[N+](=O)[O-])OCCC1NCO | N | 10.427 |
| CNC1(C=Cc2ccccc2[N+](=O)[O-])OCCC1[NH2+]CO | N | 10.146 |

### CNC1(CN)CCCNC1

| ion formed | atom | proton affinity (eV) |
| --- | --- | --- |
| CNC1(CN)CCC[NH2+]C1 | N | 10.413 |
| C[NH2+]C1(CN)CCCNC1 | N | 10.396 |
| CNC1(C[NH3+])CCCNC1 | N | 10.230 |

### CNC1(CO)C(Br)SC1(O)O

| ion formed | atom | proton affinity (eV) |
| --- | --- | --- |
| C[NH2+]C1(CO)C(Br)SC1(O)O | N | 9.759 |